Geometry (calculated, gas phase, Å, at the energy minimum):

21
C6H8F3N2OP
F -0.0066 1.1742 3.4750
C -0.5102 1.7804 2.3991
H -0.1657 0.1216 -3.6871
N -0.9337 -1.3148 1.9749
P -0.0790 0.6964 -1.3447
H 0.3285 -2.5266 -0.6210
N -0.4482 -2.3710 1.2971
H 2.1679 -0.3161 -1.4370
C 1.7588 0.6937 -1.4004
H 2.0832 1.2430 -2.2842
O -1.3948 0.9831 1.7451
C -0.8845 -0.1854 1.2431
H 2.1468 1.2046 -0.5207
H -1.4708 -0.6641 -2.7977
F -1.1599 2.8565 2.7836
H 0.1735 -1.3325 -2.7357
H -1.2689 -1.4219 2.9151
F 0.5113 2.1384 1.6323
C -0.0920 -1.8697 0.1214
C -0.4117 -0.4135 -2.7702
C -0.3440 -0.4763 0.0119
SMILES: CP(C)c1cn[nH]c1OC(F)(F)F

24
C9H9N3O3
C 0.2211 -0.3380 -0.5569
N 2.7219 1.3255 3.3374
H -0.4065 0.8485 1.4507
C -2.2505 -0.5707 -1.7744
H -0.2452 -2.2176 0.3678
H -2.4696 -2.4246 -0.7357
C -0.2375 0.6545 -1.4247
H 1.8274 1.6510 3.6574
C -0.5912 -1.4448 -0.3055
C -1.8327 -1.5728 -0.9133
N -3.5597 -0.6985 -2.4279
H 2.2603 0.3392 -0.5019
O 3.8200 0.2510 1.6584
O -4.2196 -1.6967 -2.1808
O -3.9075 0.2014 -3.1775
C 1.4645 0.5289 1.4477
N 0.4307 1.0081 2.0106
C 2.7969 0.6857 2.1570
H 0.3850 1.5162 -1.6247
C -1.4757 0.5463 -2.0429
H 3.5600 1.4773 3.8652
C 1.5477 -0.1974 0.1258
H 2.0018 -1.1716 0.3110
H -1.8415 1.2991 -2.7229
SMILES: N=C(Cc1ccc([N+](=O)[O-])cc1)C(N)=O

44
C15H21N3O4S
O -2.5017 2.4228 -0.9286
C -0.8464 2.5296 0.7386
C -1.7452 3.2776 -0.2176
H -1.4055 -4.3908 1.2009
H -0.6719 1.2925 3.3285
H 0.7621 -1.7405 2.3235
C 0.9548 -2.3906 -0.1421
H -0.9794 -4.5698 -3.3137
H -0.4692 3.2680 1.4474
C -3.3652 3.0497 -1.8856
C -0.9745 -4.2275 -0.8909
S 1.7996 2.9596 0.3089
C -0.1867 -3.6225 -1.8599
C 0.5688 0.4745 0.4330
H 3.9155 -0.0461 -0.3202
O 1.9434 -1.5202 0.2611
H -1.7323 -4.9466 -1.1749
C -0.7877 0.7576 2.3858
H -3.8985 2.2408 -2.3706
C 0.1709 -2.9852 0.8561
N 0.4118 -2.6838 2.1961
C 3.1000 1.9434 -0.4257
O -1.7615 4.4694 -0.3667
C 0.3616 1.9153 -0.0511
C 0.7858 -2.7051 -1.4827
N 0.5610 0.4375 1.8887
H 1.4186 -2.2561 -2.2351
H 4.0318 2.4572 -0.1955
O -0.3125 -3.8902 -3.1985
H -2.1029 0.9435 0.8273
C 3.1035 0.5280 0.1286
C 1.8017 -0.1772 -0.1867
N -1.6137 1.5430 1.4772
H -0.2865 -0.1174 0.0905
C -0.7887 -3.9112 0.4519
H -2.7793 3.6138 -2.6062
H 2.9831 1.9367 -1.5110
H 1.2082 1.1456 2.2185
H 0.1681 1.9285 -1.1266
H -4.0561 3.7210 -1.3831
H 1.6551 -0.1678 -1.2749
H -0.3739 -2.8774 2.7949
H -1.3298 -0.1682 2.5829
H 3.2638 0.5387 1.2075
SMILES: COC(=O)[C@H]1NCN[C@H]2[C@@H]1SCC[C@H]2Oc1cc(O)ccc1N

16
C5H8ClNS
H 0.0467 2.0866 -1.8619
H 0.5061 -2.4290 -0.1500
H -0.3860 -2.4427 1.3681
C -0.5202 1.5524 -1.1036
S -0.8372 2.6630 0.2953
H -1.5042 1.3361 -1.5173
H -0.8837 -0.0146 1.1152
C 0.1948 0.2648 -0.7234
H 1.1586 0.5081 -0.2689
C -0.5712 -0.6027 0.2555
C 0.2234 -1.8245 0.7118
C 1.4332 -1.4196 1.4292
N 2.3813 -1.0628 1.9859
Cl -2.0824 -1.2004 -0.5012
H 0.3952 -0.3161 -1.6272
H 0.4457 2.9014 0.5925
SMILES: N#CC[C@H](Cl)CCS